Distorted molecules, computed positions (nm) and forces (kJ/mol/nm, ±9). Atoms in the order of the SMILES, hydrogens last

CP(C)[C@H](C=O)/C=C\CC(=O)O

Energy above the relaxed shape: 548.5 kJ/mol

atom x y z Fx Fy Fz
C1 0.1344 -0.0094 0.2543 2030 -281 -564
P2 0.1540 0.1025 0.1053 -1123 -1329 853
C3 0.1868 -0.0290 -0.0123 2135 2418 -1432
C4 -0.0363 0.1224 0.0638 6819 9995 -603
C5 -0.0670 0.2468 0.1587 2769 -3382 -5289
O6 -0.1332 0.2147 0.2449 -4493 113 6761
C7 -0.1112 0.0190 0.0743 -5817 -8544 -6325
C8 -0.1546 -0.0537 -0.0632 132 1400 9268
C9 -0.1195 -0.0183 -0.1966 -9125 -6715 -357
C10 -0.0602 -0.1314 -0.2582 8005 2137 -4423
O11 0.0564 -0.1217 -0.3192 -4502 -538 2308
O12 -0.1214 -0.2400 -0.2494 -844 -4945 -857
H13 0.0820 -0.1003 0.2307 -485 -222 -360
H14 0.2409 -0.0495 0.2822 -1881 1266 140
H15 0.0757 0.0476 0.3241 373 -51 987
H16 0.2839 -0.0685 0.0134 495 -71 -119
H17 0.1948 0.0248 -0.1091 398 -412 238
H18 0.1269 -0.1088 -0.0351 -2082 -1808 274
H19 -0.0188 0.1778 -0.0305 -424 -903 -369
H20 -0.0217 0.3393 0.1381 677 1704 -262
H21 -0.1443 -0.0216 0.1676 -286 -218 116
H22 -0.2201 -0.1349 -0.0307 195 -4 -972
H23 -0.0778 0.0607 -0.1998 6137 9462 -774
H24 -0.2254 0.0084 -0.2496 2015 -875 662
H25 -0.0664 -0.3122 -0.2980 -1120 1802 1097

CC(=O)OC[C@H](CCl)OC(C)=O

Energy above the relaxed shape: 26.7 kJ/mol

atom x y z Fx Fy Fz
C1 -0.0662 0.1363 -0.2816 1084 -933 87
C2 0.0291 0.0336 -0.2175 -1112 1328 -490
O3 0.1488 0.0358 -0.2245 205 -214 14
O4 -0.0418 -0.0552 -0.1454 355 -214 14
C5 0.0398 -0.1426 -0.0667 -1677 551 827
C6 0.0903 -0.0717 0.0548 -341 911 916
C7 0.1834 -0.1541 0.1388 1200 -31 34
Cl8 0.1129 -0.3103 0.1849 -95 -189 205
O9 -0.0229 -0.0326 0.1420 676 -930 -420
C10 -0.0710 0.0901 0.1284 1102 2219 -1628
C11 -0.1887 0.1150 0.2174 857 407 -331
O12 -0.0222 0.1738 0.0505 -1024 -1467 1453
H13 -0.1544 0.0867 -0.3194 -170 -2 -80
H14 -0.0924 0.2071 -0.2057 -262 258 543
H15 -0.0130 0.1901 -0.3587 42 -66 -245
H16 0.1223 -0.1754 -0.1209 1264 -707 -1052
H17 -0.0265 -0.2231 -0.0383 49 -240 -7
H18 0.1434 0.0193 0.0259 -150 -57 28
H19 0.2115 -0.0995 0.2314 -234 -419 -647
H20 0.2763 -0.1792 0.0807 -874 407 521
H21 -0.2621 0.0447 0.1910 -1130 -819 -366
H22 -0.1634 0.0940 0.3193 232 60 587
H23 -0.2249 0.2157 0.2039 2 145 37

C=C[C@H](O)/C=C/C(=O)C(F)(F)F

Energy above the relaxed shape: 20.3 kJ/mol

atom x y z Fx Fy Fz
C1 0.3415 -0.0793 -0.0767 -1017 1182 100
C2 0.2252 -0.0113 -0.0819 262 -1550 -152
C3 0.0908 -0.0826 -0.0867 406 1153 -394
O4 0.0164 -0.0475 -0.2035 1013 -290 -505
C5 0.0112 -0.0465 0.0324 -104 -346 486
C6 -0.1055 0.0165 0.0264 -1058 904 974
C7 -0.1797 0.0531 0.1558 1887 -1366 -1213
O8 -0.1417 0.0209 0.2652 -48 143 268
C9 -0.3087 0.1257 0.1376 -1291 665 -927
F10 -0.2896 0.2406 0.0683 -30 -369 698
F11 -0.3671 0.1511 0.2536 -21 89 -576
F12 -0.3916 0.0515 0.0593 310 247 744
H13 0.4341 -0.0263 -0.0711 402 149 -47
H14 0.3445 -0.1853 -0.0720 -39 -711 -23
H15 0.2217 0.0946 -0.0858 39 837 12
H16 0.1129 -0.1870 -0.0863 -19 -1001 75
H17 0.0779 -0.0644 -0.2779 -712 221 535
H18 0.0519 -0.0775 0.1286 -86 161 -126
H19 -0.1496 0.0486 -0.0672 107 -118 68

CC(C)COC(=O)OCB(O)O

Energy above the relaxed shape: 523.1 kJ/mol

atom x y z Fx Fy Fz
C1 0.1493 -0.1190 0.2690 -5991 1463 726
C2 0.0956 -0.0991 0.1264 2125 -2300 1641
C3 0.0885 -0.2278 0.0515 5742 -4333 6605
C4 0.1837 0.0028 0.0657 -4093 -1017 -2559
O5 0.1245 0.0278 -0.0691 4384 -2207 274
C6 0.0295 0.1077 -0.0844 -3758 2420 8975
O7 -0.0369 0.1560 0.0162 1811 -960 -2525
O8 -0.0012 0.1251 -0.2002 -3021 1343 -6880
C9 -0.1295 0.2080 -0.2291 1544 2591 785
B10 -0.2772 0.1393 -0.1749 5670 3375 -2440
O11 -0.3660 0.2427 -0.1687 -2787 -4879 2714
O12 -0.2705 0.0080 -0.1645 -203 -2110 589
H13 0.0987 -0.2013 0.3274 -746 1131 -565
H14 0.1420 -0.0229 0.3236 254 -716 -63
H15 0.2337 -0.1628 0.2755 6589 -1912 -197
H16 -0.0009 -0.0716 0.1423 -2596 1672 -64
H17 0.0449 -0.3184 0.1082 -5 1773 -523
H18 0.2111 -0.2849 0.0494 -3024 1859 -233
H19 0.0590 -0.2331 -0.0389 -2077 218 -6132
H20 0.2777 -0.0321 0.0477 2434 -764 -498
H21 0.1763 0.0872 0.1206 146 2811 1417
H22 -0.1205 0.2270 -0.3440 -157 -407 2093
H23 -0.1027 0.3177 -0.1681 -1012 -3081 -1842
H24 -0.4294 0.1736 -0.1148 402 3120 -1452
H25 -0.1786 -0.0296 -0.1750 -1630 910 156

C[C@H](O)[C@@H](O)c1ccc(F)cc1

Energy above the relaxed shape: 834.0 kJ/mol

atom x y z Fx Fy Fz
C1 -0.0449 -0.1548 0.1794 -8516 6995 2956
C2 -0.1508 -0.1204 0.0559 3954 -3678 -277
O3 -0.2468 -0.2498 0.0284 6142 437 18453
C4 -0.0435 -0.1021 -0.0761 -10858 -2937 834
O5 -0.1548 -0.0970 -0.1769 4458 951 -3339
C6 0.0356 0.0005 -0.0647 -2888 12070 -868
C7 0.1545 0.0009 -0.0247 9807 2989 1691
C8 0.2457 0.1280 -0.0051 -3200 2244 -1092
C9 0.1845 0.2615 -0.0306 5227 -3587 2482
F10 0.2662 0.3758 -0.0152 -1780 -1904 -353
C11 0.0499 0.2643 -0.0289 -3245 2090 -2689
C12 -0.0266 0.1595 -0.0703 3583 -5054 1460
H13 -0.1265 -0.1895 0.2626 2256 802 -1427
H14 0.0092 -0.0574 0.2157 -922 -2060 -804
H15 0.0060 -0.2300 0.1554 4413 -5669 -1866
H16 -0.2001 -0.0267 0.0661 -887 308 137
H17 -0.2615 -0.2357 -0.0465 -3785 3029 -17884
H18 0.0175 -0.1785 -0.0838 1955 -4786 -586
H19 -0.0973 -0.0759 -0.2677 -2568 -786 2990
H20 0.2235 -0.0812 -0.0234 -360 -975 385
H21 0.3478 0.1359 0.0333 -274 -876 -426
H22 -0.0003 0.3609 -0.0446 232 -161 655
H23 -0.1276 0.1551 -0.0762 -2746 555 -433

CO/C=C\[C@H](C=O)C1CC1

Energy above the relaxed shape: 26.0 kJ/mol

atom x y z Fx Fy Fz
C1 0.0902 0.1676 -0.3085 1194 1202 2494
O2 0.0422 0.1319 -0.1758 -966 326 -1858
C3 0.1366 0.1092 -0.0848 -344 -370 787
C4 0.1034 0.0560 0.0336 923 81 -670
C5 -0.0319 0.0144 0.0726 -1278 395 683
C6 -0.0888 0.1284 0.1601 382 -332 -1920
O7 -0.1176 0.1151 0.2744 -374 115 1381
C8 -0.0403 -0.1151 0.1458 1451 -570 754
C9 -0.1594 -0.2030 0.1385 132 -196 434
C10 -0.0319 -0.2421 0.0659 -435 -263 667
H11 0.0078 0.1855 -0.3701 -1227 138 -698
H12 0.1501 0.2618 -0.2971 -430 -746 -313
H13 0.1517 0.0899 -0.3459 539 -733 -454
H14 0.2350 0.1371 -0.1143 730 126 104
H15 0.1815 0.0431 0.1049 453 -65 392
H16 -0.0956 0.0057 -0.0147 -141 261 -390
H17 -0.0977 0.2246 0.1051 -12 5 251
H18 0.0169 -0.1175 0.2388 -289 81 -157
H19 -0.1907 -0.2581 0.2275 281 187 -363
H20 -0.2401 -0.1641 0.0817 -596 94 -510
H21 0.0210 -0.3281 0.1058 31 299 -98
H22 -0.0300 -0.2315 -0.0402 -26 -37 -514